Reaction enthalpies from bond strengths (calculated, gas phase, 298.15 K, bond dissociation enthalpies in kJ/mol, machine-learned potential, ±2 kJ/mol)

Nc1c[nH]nn1 + ClCl (chlorine) → Cl (hydrogen chloride) + Nc1nn[nH]c1Cl
Broken: H-C in Nc1c[nH]nn1 509.4, Cl-Cl in ClCl (chlorine) 242.0
Formed: H-Cl in Cl (hydrogen chloride) 431.1, C-Cl in Nc1nn[nH]c1Cl 424.9
ΔH = 751.4 - 856.0 = -104.6 kJ/mol

Nc1cc(O)ncn1 + N (ammonia) → NO (hydroxylamine) + Nc1ccncn1
Broken: O-C in Nc1cc(O)ncn1 488.2, N-H in N (ammonia) 448.6
Formed: O-N in NO (hydroxylamine) 265.9, C-H in Nc1ccncn1 448.9
ΔH = 936.8 - 714.8 = 222.0 kJ/mol

Nc1ccc(S)c(S)c1 + Cl (hydrogen chloride) → Nc1cc(S)c(S)c(Cl)c1 + [H][H] (hydrogen)
Broken: C-H in Nc1ccc(S)c(S)c1 472.3, Cl-H in Cl (hydrogen chloride) 431.1
Formed: C-Cl in Nc1cc(S)c(S)c(Cl)c1 400.0, H-H in [H][H] (hydrogen) 435.4
ΔH = 903.4 - 835.4 = 68.0 kJ/mol

Nc1ccnnc1 + BrBr (bromine) → Nc1ccnnc1Br + Br (hydrogen bromide)
Broken: C-H in Nc1ccnnc1 448.9, Br-Br in BrBr (bromine) 192.5
Formed: C-Br in Nc1ccnnc1Br 326.9, H-Br in Br (hydrogen bromide) 364.7
ΔH = 641.4 - 691.6 = -50.2 kJ/mol